Reaction thermochemistry (computed, gas phase, 298.15 K, from a machine-learned potential, ±2 kJ/mol)

| reaction | ΔH (kJ/mol) | ΔG (kJ/mol) |
| --- | --- | --- |
| ethane, CC + CS(=O)(=O)C=S → CC(=S)S(C)(=O)=O + methane, C | -42.7 | -39.2 |
| CC(=S)S(=O)(=O)CCl + hydrogen chloride, Cl → CC(=S)S(C)(=O)=O + chlorine, ClCl | 89.9 | 87.2 |
| CS(=O)(=O)C(=S)CCl + hydrogen chloride, Cl → CC(=S)S(C)(=O)=O + chlorine, ClCl | 87.7 | 84.6 |